Enthalpies of isomers, computed (isolated molecules, 298.15 K)

C6H7NO3 (±0.02 eV)

| isomer | enthalpy above the lowest of these (eV) |
| --- | --- |
| C=C(/C=C/C(=O)O)C(N)=O | 0.000 |
| NC(=O)CC#CCC(=O)O | 0.540 |
| CC(=O)O/C=C(\O)CC#N | 0.688 |
| N#CCC(=O)[C@@H](O)[C@@H]1CO1 | 1.936 |
| CCc1cocc1[N+](=O)[O-] | 3.556 |

C5H9BrF3N (±0.02 eV)

| isomer | enthalpy above the lowest of these (eV) |
| --- | --- |
| NC[C@@H](Br)CCC(F)(F)F | 0.000 |
| NCCC[C@@H](Br)C(F)(F)F | 0.256 |

C11H12N2O3 (±0.011 eV)

| isomer | enthalpy above the lowest of these (eV) |
| --- | --- |
| C=CO[C@@H](/C=C/c1ccc(N)cc1)[N+](=O)[O-] | 0.000 |
| C=CO[C@@H](/C=C\c1ccc(N)cc1)[N+](=O)[O-] | 0.068 |

C6H7F3O3 (±0.02 eV)

| isomer | enthalpy above the lowest of these (eV) |
| --- | --- |
| COC(=O)CCC(=O)C(F)(F)F | 0.000 |
| COCC(=O)CC(=O)C(F)(F)F | 1.051 |